## Computed reaction enthalpies from bond strengths (isolated molecules, 298.15 K, bond dissociation enthalpies in kJ/mol, ±2 kJ/mol)

CC(=O)NC(O)C(=O)OCCN + hydrogen fluoride, F → NCF + COC(=O)C(O)NC(C)=O
Broken: C-C in CC(=O)NC(O)C(=O)OCCN 351, F-H in hydrogen fluoride, F 570
Formed: C-F in NCF 475, C-H in COC(=O)C(O)NC(C)=O 419
ΔH = 921 - 894 = 27 kJ/mol